Geometry and vibrations of C(#C[C@@H]1CO[C@@H]2N[C@H]12)c1ccccn1, C11H10N2O, computed (isolated molecules, Å, at the energy minimum)

24
C(#C[C@@H]1CO[C@@H]2N[C@H]12)c1ccccn1 C11H10N2O
C 1.911 2.198 2.809
H 0.053 3.023 2.603
H 1.119 -0.410 2.508
N 0.489 2.117 2.481
H 1.553 3.049 0.751
N -0.709 -0.898 -2.889
C 2.067 0.030 2.207
C -1.633 -1.470 -3.661
C -2.036 -1.526 -0.979
H -3.490 -2.530 -3.859
C 1.505 2.188 1.400
H -1.443 -1.431 -4.726
C 0.077 -0.314 -0.729
H -2.145 -1.517 0.095
H 2.312 3.043 3.345
C -2.983 -2.114 -1.803
C -0.915 -0.929 -1.563
H 2.833 -0.736 2.140
C 1.872 0.812 0.885
H 2.825 0.898 0.360
C -2.780 -2.087 -3.176
H -3.861 -2.582 -1.381
C 0.888 0.197 0.005
O 2.489 0.991 3.176

Frequencies (harmonic, cm-1): 9, 42, 50, 115, 140, 238, 283, 315, 351, 408, 477, 500, 532, 550, 582, 638, 649, 706, 751, 777, 792, 822, 861, 907, 908, 927, 963, 984, 1004, 1012, 1022, 1041, 1059, 1065, 1080, 1107, 1115, 1147, 1165, 1198, 1249, 1258, 1264, 1289, 1299, 1314, 1335, 1348, 1408, 1432, 1462, 1503, 1516, 1610, 1632, 2304, 3056, 3083, 3149, 3175, 3194, 3202, 3210, 3216, 3225, 3532
Zero-point energy: 5.180 eV
Entropy at 298.15 K (vibrations below 60 cm^-1 counted as 60): 445.6 J/(mol K)
Rotational constants (GHz): 2.401, 0.262, 0.257